Molecules relaxed and distorted: calculated positions (Å); atoms in the order of the SMILES, hydrogens last

c1cc([SiH2]OCC2CC2)ccn1:

0.28 eV higher:
atom x y z
C1 2.67 1.25 0.47
C2 1.50 0.79 1.09
C3 0.31 1.39 0.78
Si4 -1.34 0.90 1.59
O5 -1.55 -0.74 1.54
C6 -1.82 -1.50 0.39
C7 -0.63 -2.12 -0.19
C8 0.15 -1.41 -1.23
C9 -0.71 -2.56 -1.64
C10 0.34 2.46 -0.14
C11 1.54 2.84 -0.65
N12 2.72 2.24 -0.38
H13 3.63 0.77 0.72
H14 1.57 -0.01 1.80
H15 -2.39 1.56 0.79
H16 -1.37 1.28 2.96
H17 -2.33 -0.89 -0.33
H18 -2.57 -2.25 0.70
H19 -0.10 -2.79 0.47
H20 -0.12 -0.43 -1.49
H21 1.24 -1.55 -1.23
H22 -1.60 -2.33 -2.20
H23 -0.23 -3.48 -1.88
H24 -0.58 3.00 -0.42
H25 1.65 3.69 -1.41

Relaxed:
atom x y z
C1 2.68 1.24 0.49
C2 1.51 0.79 1.09
C3 0.29 1.41 0.78
Si4 -1.32 0.88 1.56
O5 -1.53 -0.74 1.55
C6 -1.85 -1.49 0.39
C7 -0.64 -2.15 -0.20
C8 0.17 -1.42 -1.23
C9 -0.70 -2.57 -1.65
C10 0.34 2.47 -0.13
C11 1.57 2.85 -0.68
N12 2.72 2.25 -0.38
H13 3.62 0.77 0.72
H14 1.55 -0.04 1.78
H15 -2.40 1.55 0.80
H16 -1.35 1.27 2.98
H17 -2.33 -0.86 -0.37
H18 -2.57 -2.25 0.70
H19 -0.10 -2.80 0.47
H20 -0.14 -0.42 -1.51
H21 1.24 -1.56 -1.23
H22 -1.60 -2.34 -2.19
H23 -0.23 -3.50 -1.92
H24 -0.56 2.99 -0.43
H25 1.62 3.66 -1.39

Cc1ccc(C[C@@H](C(=O)O)S(C)(=O)=O)cc1:

0.58 eV higher:
atom x y z
C1 4.41 1.01 1.71
C2 2.99 0.62 1.37
C3 2.67 -0.59 0.73
C4 1.34 -0.95 0.45
C5 0.30 -0.11 0.79
C6 -1.10 -0.42 0.46
C7 -1.58 0.26 -0.84
C8 -0.81 -0.27 -2.02
O9 -0.73 -1.43 -2.24
O10 -0.26 0.77 -2.71
S11 -3.36 0.13 -1.09
C12 -3.70 -1.55 -1.12
O13 -3.58 0.68 -2.43
O14 -3.96 0.76 0.07
C15 0.61 1.09 1.42
C16 1.88 1.43 1.73
H17 4.63 0.70 2.70
H18 4.52 2.03 1.63
H19 5.10 0.50 0.99
H20 3.44 -1.23 0.39
H21 1.13 -1.84 -0.09
H22 -1.24 -1.46 0.29
H23 -1.79 -0.17 1.27
H24 -1.44 1.38 -0.74
H25 0.14 0.28 -3.50
H26 -4.70 -1.65 -1.41
H27 -3.54 -1.96 -0.06
H28 -3.06 -2.06 -1.82
H29 -0.21 1.76 1.75
H30 2.13 2.38 2.24

Relaxed:
atom x y z
C1 4.38 0.98 1.69
C2 2.96 0.62 1.36
C3 2.66 -0.58 0.71
C4 1.34 -0.93 0.43
C5 0.29 -0.09 0.81
C6 -1.14 -0.44 0.47
C7 -1.58 0.27 -0.81
C8 -0.83 -0.25 -2.02
O9 -0.73 -1.42 -2.30
O10 -0.29 0.74 -2.74
S11 -3.35 0.15 -1.10
C12 -3.70 -1.58 -1.10
O13 -3.60 0.66 -2.41
O14 -3.98 0.73 0.05
C15 0.59 1.11 1.46
C16 1.91 1.45 1.73
H17 4.64 0.65 2.70
H18 4.54 2.05 1.64
H19 5.08 0.50 1.01
H20 3.46 -1.24 0.41
H21 1.12 -1.86 -0.08
H22 -1.23 -1.51 0.34
H23 -1.80 -0.13 1.28
H24 -1.44 1.35 -0.73
H25 0.14 0.32 -3.50
H26 -4.75 -1.65 -1.38
H27 -3.55 -1.98 -0.10
H28 -3.06 -2.08 -1.83
H29 -0.21 1.77 1.76
H30 2.12 2.39 2.24

CC(=O)N[C@@H]1C[C@H]1C(=O)O:

Relaxed:
atom x y z
C1 -0.57 -1.03 -3.03
C2 0.08 -0.59 -1.74
O3 1.19 -0.09 -1.70
N4 -0.66 -0.78 -0.61
C5 -0.09 -0.55 0.68
C6 -0.98 -0.06 1.76
C7 0.01 0.89 1.13
C8 1.21 1.22 1.93
O9 1.74 0.48 2.72
O10 1.66 2.46 1.67
H11 -1.64 -1.21 -2.92
H12 -0.40 -0.27 -3.78
H13 -0.09 -1.94 -3.36
H14 -1.51 -1.31 -0.67
H15 0.75 -1.17 0.96
H16 -0.76 -0.39 2.76
H17 -2.02 0.11 1.52
H18 -0.35 1.64 0.45
H19 2.45 2.58 2.21

1.40 eV higher:
atom x y z
C1 -0.57 -0.98 -2.98
C2 0.08 -0.62 -1.77
O3 1.19 -0.07 -1.75
N4 -0.65 -0.77 -0.65
C5 -0.12 -0.59 0.69
C6 -1.05 -0.06 1.70
C7 0.02 0.89 1.11
C8 1.18 1.19 1.95
O9 1.75 0.46 2.64
O10 1.66 2.53 1.69
H11 -1.71 -1.20 -2.87
H12 -0.36 -0.26 -3.77
H13 -0.05 -1.97 -3.40
H14 -1.50 -1.19 -0.62
H15 0.74 -1.14 0.96
H16 -0.70 -0.48 2.79
H17 -2.00 0.16 1.53
H18 -0.30 1.75 0.49
H19 2.45 2.56 2.22

O=C/C=C\C=N\C(F)(F)F:

0.28 eV higher:
atom x y z
O1 -0.67 1.92 1.55
C2 -1.02 0.99 2.24
C3 -0.84 -0.44 1.91
C4 -0.32 -0.94 0.78
C5 0.17 -0.16 -0.35
N6 0.63 -0.81 -1.35
C7 1.10 -0.05 -2.46
F8 2.51 -0.36 -2.69
F9 0.41 -0.40 -3.55
F10 0.99 1.28 -2.34
H11 -1.53 1.18 3.20
H12 -1.18 -1.13 2.68
H13 -0.24 -2.02 0.66
H14 0.12 0.92 -0.31

Relaxed:
atom x y z
O1 -0.67 1.92 1.55
C2 -1.02 0.99 2.24
C3 -0.84 -0.44 1.91
C4 -0.32 -0.94 0.78
C5 0.17 -0.16 -0.35
N6 0.63 -0.81 -1.35
C7 1.10 -0.05 -2.46
F8 2.38 -0.33 -2.67
F9 0.41 -0.40 -3.55
F10 0.99 1.28 -2.34
H11 -1.53 1.18 3.20
H12 -1.18 -1.13 2.68
H13 -0.24 -2.02 0.66
H14 0.12 0.92 -0.31

O=C(O)CC[C@@H](Br)c1ccco1:

Relaxed:
atom x y z
O1 2.05 0.67 1.95
C2 1.62 1.78 1.75
O3 1.89 2.82 2.56
C4 0.73 2.19 0.61
C5 0.36 1.04 -0.30
C6 -0.50 -0.04 0.35
Br7 -2.20 0.75 0.98
C8 -0.79 -1.17 -0.55
C9 -0.72 -2.51 -0.39
C10 -1.12 -3.09 -1.63
C11 -1.41 -2.05 -2.45
O12 -1.21 -0.87 -1.81
H13 2.47 2.47 3.26
H14 1.26 2.96 0.05
H15 -0.15 2.67 1.03
H16 1.27 0.54 -0.65
H17 -0.17 1.42 -1.17
H18 -0.03 -0.42 1.25
H19 -0.42 -3.02 0.51
H20 -1.19 -4.14 -1.88
H21 -1.74 -1.99 -3.47

5.16 eV higher:
atom x y z
O1 2.05 0.59 1.96
C2 1.50 1.73 1.89
O3 1.87 2.74 2.41
C4 0.72 2.30 0.65
C5 0.53 1.03 -0.20
C6 -0.40 -0.07 0.36
Br7 -2.17 0.76 0.93
C8 -0.67 -1.21 -0.53
C9 -0.72 -2.48 -0.26
C10 -1.23 -3.03 -1.73
C11 -1.31 -2.01 -2.53
O12 -1.34 -0.87 -1.79
H13 2.32 2.50 3.31
H14 1.29 2.89 0.10
H15 -0.19 2.60 1.08
H16 1.39 0.55 -0.49
H17 -0.17 1.39 -1.22
H18 -0.04 -0.49 1.08
H19 -0.47 -2.98 0.58
H20 -1.19 -4.16 -1.81
H21 -1.85 -2.02 -3.49

C#CC[C@@H](C=O)/C=C\CC(=O)O:

7.57 eV higher:
atom x y z
C1 -0.77 0.24 -3.36
C2 -0.30 1.03 -2.18
C3 -0.16 2.08 -1.26
C4 0.22 1.07 -0.07
C5 0.45 2.12 1.10
O6 0.66 3.39 1.00
C7 -1.07 0.30 0.43
C8 -1.10 -1.00 0.59
C9 -0.11 -2.01 0.27
C10 0.85 -1.95 1.44
O11 1.37 -1.12 1.94
O12 1.49 -3.18 1.54
H13 -0.81 -0.34 -4.08
H14 0.71 2.85 -1.37
H15 -0.89 2.59 -1.04
H16 0.90 0.33 -0.09
H17 0.74 1.52 2.05
H18 -1.96 1.04 0.64
H19 -2.29 -1.35 0.92
H20 0.46 -1.55 -0.50
H21 -0.56 -2.96 0.24
H22 2.25 -3.08 2.09

Relaxed:
atom x y z
C1 -0.64 0.35 -3.31
C2 -0.43 1.10 -2.39
C3 -0.16 1.97 -1.25
C4 0.12 1.15 0.01
C5 0.58 2.05 1.15
O6 0.59 3.25 1.08
C7 -1.10 0.40 0.48
C8 -1.20 -0.92 0.62
C9 -0.13 -1.92 0.30
C10 0.96 -1.99 1.34
O11 1.38 -1.06 1.98
O12 1.46 -3.23 1.45
H13 -0.83 -0.30 -4.14
H14 0.69 2.61 -1.46
H15 -1.01 2.63 -1.08
H16 0.93 0.45 -0.17
H17 0.90 1.51 2.05
H18 -1.95 1.02 0.73
H19 -2.14 -1.32 0.99
H20 0.37 -1.65 -0.64
H21 -0.54 -2.91 0.16
H22 2.18 -3.18 2.10